Enthalpies of isomers (calculated, gas phase, 298.15 K):

**C6H7NS2 (±0.018 eV)**

{"isomer": "CSc1ccc(S)nc1", "delta_h_relative_to_the_lowest_isomer_listed_ev": 0.108}
{"isomer": "CSc1ccnc(S)c1", "delta_h_relative_to_the_lowest_isomer_listed_ev": 0.000}

**C10H19N5O3S (±0.04 eV)**

{"isomer": "CN[C@H]1CCC[C@@H](S(=O)(=O)Nc2cocc2NN)N1", "delta_h_relative_to_the_lowest_isomer_listed_ev": 0.274}
{"isomer": "C[C@H](Cc1nnno1)[C@H]1CCCN[C@H](S(N)(=O)=O)C1", "delta_h_relative_to_the_lowest_isomer_listed_ev": 0.000}

**C11H12O (±0.01 eV)**

{"isomer": "C/C=C\\C(=O)Cc1ccccc1", "delta_h_relative_to_the_lowest_isomer_listed_ev": 0.088}
{"isomer": "C/C=C/C(=O)Cc1ccccc1", "delta_h_relative_to_the_lowest_isomer_listed_ev": 0.000}

**C16H25N5O2 (±0.04 eV)**

{"isomer": "C=C[C@]1(N(C)CC#Cn2nnc(C)n2)COCCC[C@]1(C)OC", "delta_h_relative_to_the_lowest_isomer_listed_ev": 6.888}
{"isomer": "CC(C)[C@H]1CN[C@]2(NCc3nccnn3)[C@@]3(O)C[C@H](O)CC[C@]132", "delta_h_relative_to_the_lowest_isomer_listed_ev": 3.485}
{"isomer": "CC(=O)N(C/C=N\\O)c1cc(N(CN)C2CCCC2)ncc1C", "delta_h_relative_to_the_lowest_isomer_listed_ev": 2.645}
{"isomer": "Nc1nc(CN[C@H]2CCCN2)cc(OC[C@]23CCOC[C@H]2C3)n1", "delta_h_relative_to_the_lowest_isomer_listed_ev": 2.170}
{"isomer": "CC(C)O[C@H](c1nc[nH]n1)c1cc([C@@H](C)C2CCOCC2)n[nH]1", "delta_h_relative_to_the_lowest_isomer_listed_ev": 2.151}
{"isomer": "C[C@H](CN(C(=O)O)c1cncnn1)[C@]12CCCCC[C@H]1CCN2", "delta_h_relative_to_the_lowest_isomer_listed_ev": 1.756}
{"isomer": "C[C@H]1C[C@H](/C=C/N2CC[C@@H](N)N[C@@H]2OC(=O)c2cc[nH]c2)CN1", "delta_h_relative_to_the_lowest_isomer_listed_ev": 1.656}
{"isomer": "CC(=O)Nc1c[nH]cc1NC(=O)[C@H]1CC[C@@H]2CCNC[C@@]2(N)C1", "delta_h_relative_to_the_lowest_isomer_listed_ev": 0.000}

**C6H6N2O2 (±0.02 eV)**

{"isomer": "c1cc2c(nn1)COCO2", "delta_h_relative_to_the_lowest_isomer_listed_ev": 2.077}
{"isomer": "Cc1cncc(C(=O)O)n1", "delta_h_relative_to_the_lowest_isomer_listed_ev": 0.000}

**C12H22ClN3O2 (±0.012 eV)**

{"isomer": "CN[C@H]1CC[C@](C)(C(=O)N[C@]2(C)CO[C@@H](Cl)C2)N1", "delta_h_relative_to_the_lowest_isomer_listed_ev": 0.040}
{"isomer": "CN[C@H]1CC[C@](C)(C(=O)N[C@@]2(C)CO[C@@H](Cl)C2)N1", "delta_h_relative_to_the_lowest_isomer_listed_ev": 0.020}
{"isomer": "CN[C@H]1CC[C@](C)(C(=O)N[C@@]2(C)CO[C@H](Cl)C2)N1", "delta_h_relative_to_the_lowest_isomer_listed_ev": 0.009}
{"isomer": "CN[C@H]1CC[C@](C)(C(=O)N[C@]2(C)CO[C@H](Cl)C2)N1", "delta_h_relative_to_the_lowest_isomer_listed_ev": 0.000}

**C11H19NO5 (±0.012 eV)**

{"isomer": "CN[C@]1(C(=O)O)CO[C@@](O)(C(C)(C)CC=O)C1", "delta_h_relative_to_the_lowest_isomer_listed_ev": 0.024}
{"isomer": "CN[C@]1(C(=O)O)CO[C@](O)(C(C)(C)CC=O)C1", "delta_h_relative_to_the_lowest_isomer_listed_ev": 0.000}

**C11H13ClO2 (±0.01 eV)**

{"isomer": "C=CC[C@H](O)[C@H](O)c1ccc(Cl)cc1", "delta_h_relative_to_the_lowest_isomer_listed_ev": 0.029}
{"isomer": "C=CC[C@H](O)[C@@H](O)c1ccc(Cl)cc1", "delta_h_relative_to_the_lowest_isomer_listed_ev": 0.000}